**Vibrations of C#CCC(=O)/C=C\[SiH3], C6H8OSi, computed (isolated molecules, harmonic)**

Vibrational wavenumbers, cm⁻¹: 34, 57, 120, 137, 273, 292, 301, 316, 421, 459, 556, 612, 648, 652, 665, 697, 741, 786, 882, 921, 950, 969, 983, 996, 1014, 1159, 1177, 1247, 1308, 1397, 1460, 1615, 1740, 2181, 2223, 2268, 2276, 3041, 3122, 3146, 3177, 3463
Zero-point energy: 302 kJ/mol
Entropy at 298.15 K (vibrations below 60 cm^-1 counted as 60): 400.2 J/(mol K)
Rotational constants (GHz): 4.241, 0.857, 0.767